Computed electron affinities of radicals (gas phase, 298.15 K, ±2 kJ/mol)

radical,anion,electron affinity (kJ/mol)
CN=N[CH]S(C)=O,CN=N[CH-]S(C)=O,213.3
[CH2]S(=O)CN=NC,[CH2-]S(=O)CN=NC,184.3
[C]#CCC[N+](C)(C)[O-],[C-]#CCC[N+](C)(C)[O-],326.4
[CH2]C(=O)CC[N+](C)(C)[O-],[CH2-]C(=O)CC[N+](C)(C)[O-],212.3
CC(=O)[CH]C[N+](C)(C)[O-],CC(=O)[CH-]C[N+](C)(C)[O-],237.9
[CH2]S(=O)CC[N+](C)(C)[O-],[CH2-]S(=O)CC[N+](C)(C)[O-],192.4
CS(=O)[CH]C[N+](C)(C)[O-],CS(=O)[CH-]C[N+](C)(C)[O-],220.7